# Calculated heats of reaction (gas phase, 298.15 K, machine-learned potential, ±0.03 eV)

reaction,type,heat of reaction (eV),ΔG (eV),log10 K
CNC(=O)CCC(=O)OO[N+](=O)[O-] + water (O) -> O=C(O)CCC(=O)OO[N+](=O)[O-] + methylamine (CN),reverse of the condensation of the acid with methylamine,0.310,0.286,-4.8
COC(O)COC(=O)NCC1CC1 -> O=CCOC(=O)NCC1CC1 + methanol (CO),reverse of the addition of methanol to the carbonyl group,0.651,0.084,-1.4